Calculated enthalpies of isomers of C9H17NO2 (gas phase, 298.15 K, ±0.5 kcal/mol)

isomer,ΔH relative to the lowest isomer listed (kcal/mol)
CC(=O)CN(C)C(=O)CC(C)C,0.0
CN(CC=O)C(=O)CC(C)(C)C,6.5
CC(C)CC(=O)N(C)C[C@@H]1CO1,29.1